Bond strengths of Fc1nc(S)cs1 (calculated, isolated molecules, 298.15 K, some bonds left out, from a machine-learned potential, ±0.019 eV):

bond: radicals formed, bond dissociation enthalpy (eV)
C-H: Fc1nc(S)[c]s1 + [H], 5.188
C-S: Fc1n[c]cs1 + [SH], 3.882
S-H: Fc1nc([S])cs1 + [H], 3.454